# Geometry (computed, isolated molecules, Å, at the energy minimum)

34
C12H15FN2O2S2
H 0.557 0.309 3.417
H -1.433 3.115 2.777
N 2.995 0.089 -3.938
C 3.244 -0.346 -2.765
N -4.393 0.858 0.111
C -0.933 1.058 2.512
C -2.427 -0.197 1.078
H -0.361 -2.332 -0.603
C -1.284 -0.141 1.884
S -0.322 -1.594 2.184
H -4.640 1.725 -0.337
C -3.210 0.930 0.863
H 1.519 -2.426 1.013
C -1.714 2.191 2.292
C 0.319 -1.484 -0.524
H 4.233 -0.772 -2.650
H -2.697 -1.143 0.626
H 1.708 0.590 -1.652
H -0.289 -0.580 -0.621
H 0.813 -1.512 -2.613
S 3.279 -0.342 -0.090
C 0.947 -1.506 0.866
H 1.355 0.614 1.012
F 2.467 -0.412 2.326
C -2.833 2.127 1.480
C 1.887 -0.337 1.077
H 1.664 0.927 -4.928
H 1.923 -2.449 -1.609
O 0.145 1.181 3.324
H -3.434 3.015 1.332
C 2.288 -0.333 -1.612
O 1.693 0.606 -4.024
H -4.404 0.102 -0.553
C 1.338 -1.528 -1.657
SMILES: Nc1ccc(O)c(S[C@H]2CC[C@H](/C=N\O)S[C@@H]2F)c1

35
C13H11F2N5O4
C 0.460 -0.242 0.676
H -1.598 3.333 -1.534
H 3.325 0.681 0.247
C -1.988 -0.109 -1.337
C -1.516 -0.956 -0.303
F -0.140 2.281 -0.664
H 4.283 0.853 3.735
H -2.591 -3.921 -1.539
O -2.604 1.437 -2.799
C 0.209 1.065 2.788
N -3.052 0.242 -3.323
H 3.493 -0.738 1.256
C -2.918 -2.084 -2.547
H -3.682 -1.950 -4.418
H -3.535 -3.528 -3.838
H -1.382 -2.943 0.379
F -2.086 2.600 0.255
H 5.566 0.593 1.266
C 2.255 0.771 2.072
H -0.864 1.028 2.833
C -2.681 -0.674 -2.446
N 0.937 0.471 1.775
N 0.994 1.658 3.626
O -0.878 -0.386 0.797
O 4.970 0.461 3.184
N 2.298 1.466 3.172
C -1.982 1.226 -1.629
C -1.462 2.435 -0.936
N -3.647 -2.555 -3.615
C 4.725 0.921 1.874
O 1.138 -0.660 -0.212
C 3.444 0.351 1.280
H 4.689 2.013 1.842
C -2.439 -2.851 -1.518
C -1.743 -2.288 -0.401
SMILES: Nc1ccc(OC(=O)n2cnnc2CCO)c2c(C(F)F)onc12

45
C16H24N2O2S
H -3.609 -0.449 -0.937
H -2.388 -2.516 -0.336
N 1.886 -0.217 -1.719
N 0.620 -1.223 4.558
H -0.397 3.126 -2.369
H 1.616 -1.142 -2.018
C -1.988 -1.544 -0.043
H 1.257 1.628 -1.078
H -1.303 -1.087 -2.031
H -0.094 0.286 -3.444
C 2.077 -1.850 1.233
C -0.817 2.212 -2.799
C 2.524 -0.573 0.899
H -2.138 0.797 1.428
H 0.823 -0.555 5.282
H -1.544 -1.666 0.951
H -0.100 -1.859 -1.011
H 0.088 0.139 0.383
C 1.763 0.256 3.023
H 2.218 -2.666 0.538
C -2.543 0.859 0.413
H 1.125 1.546 -3.499
H 0.632 -2.168 4.900
C 1.463 -2.069 2.454
C -0.329 0.255 -0.622
H 2.741 1.457 1.531
H 1.646 1.072 3.723
C 0.799 0.751 -1.543
C 0.285 1.167 -2.918
H -2.714 2.494 -1.800
O 3.732 1.042 -0.680
C -0.896 -1.110 -1.017
C -3.104 -0.508 0.031
C 2.375 0.477 1.798
H -2.442 0.868 -2.393
H -3.857 -0.815 0.757
H -1.191 2.473 -3.790
C -1.953 1.718 -1.911
H 1.113 -3.060 2.714
S 3.164 -0.267 -0.709
O 3.913 -1.411 -1.118
H -3.341 1.606 0.434
H -0.976 2.220 -0.096
C -1.432 1.322 -0.530
C 1.293 -1.017 3.362
SMILES: Nc1ccc(S(=O)(=O)N[C@H]2CCC[C@H]3CCCC[C@H]32)cc1

45
C16H24N2O2S
C -2.806 0.831 -0.147
C 1.558 -2.027 -1.891
C -0.327 0.614 2.823
C -2.818 1.009 2.777
H 2.801 0.853 -3.174
H 0.609 -2.515 -1.719
H -4.948 1.277 2.539
C 3.974 -2.039 -1.827
H 2.733 -3.655 -1.144
H -0.491 -0.616 -0.261
C 3.983 -0.763 -2.403
C 0.868 0.028 2.084
C -4.116 0.823 1.999
H 0.381 1.892 -1.486
H -0.165 1.685 2.987
H -3.871 2.502 0.683
C -1.618 0.428 2.035
H 5.980 -2.338 -1.959
H -2.715 1.272 -1.138
H -2.894 0.547 3.764
C 1.579 -0.753 -2.452
C 2.794 -0.125 -2.714
H 1.194 1.702 0.774
H 5.126 -3.653 -1.381
C -3.997 1.418 0.601
H 1.820 0.181 0.144
H -4.336 -0.246 1.917
H -1.787 -0.651 1.910
H -2.960 -0.243 -0.296
H -4.914 1.249 0.035
H 0.745 -1.056 1.998
C 2.749 -2.664 -1.579
O -0.966 -0.869 -2.763
H -2.643 2.078 2.940
H 1.789 0.198 2.643
H -0.429 0.156 3.810
H 4.927 -0.277 -2.610
S 0.076 0.107 -2.747
N 5.164 -2.651 -1.460
H -1.336 2.114 0.745
O 0.288 1.011 -3.831
N -0.179 1.051 -1.441
C -0.301 0.451 -0.106
C 0.988 0.629 0.690
C -1.509 1.034 0.630
SMILES: Nc1ccc(S(=O)(=O)N[C@H]2CCC[C@H]3CCCC[C@@H]32)cc1

19
C6H8N2O2S
C -1.064 -0.054 -0.590
H -2.075 -0.415 -0.717
H -0.835 0.533 -2.636
N 1.635 1.482 -2.568
O -0.735 -0.351 3.216
H 1.076 1.807 -3.338
H 1.256 0.376 1.842
H -1.406 -2.895 1.161
C -0.468 -0.108 0.667
C 0.924 0.988 -1.486
C -0.371 0.487 -1.659
N -1.027 -2.441 1.980
S -1.334 -0.829 2.014
O -2.729 -0.703 1.748
H -0.054 -2.659 2.137
H 2.380 2.118 -2.341
C 1.508 0.938 -0.215
H 2.504 1.334 -0.070
C 0.816 0.394 0.855
SMILES: Nc1ccc(S(N)(=O)=O)cc1

16
C6H7NS2
C 0.617 0.865 -0.587
C -0.075 -0.181 -1.195
C 0.017 0.036 1.588
H 0.046 0.114 2.666
H 1.638 1.907 2.327
S -0.078 -0.199 -2.953
C 0.671 0.986 0.800
H -2.594 -1.841 -1.674
N 1.321 2.068 1.387
H -1.193 -1.726 1.595
H 1.130 1.590 -1.206
C -0.678 -0.998 0.985
H 2.036 2.488 0.819
H -0.508 -1.463 -3.072
S -1.605 -2.520 -1.076
C -0.745 -1.126 -0.403
SMILES: Nc1ccc(S)c(S)c1